Calculated geometry and vibrations of NN[C@@H]1CC[C@@H]2CNCCCC[C@H]21, C10H21N3 (isolated molecules, Å, at the energy minimum):

34
C10H21N3
C -0.6382 -1.1109 0.5658
C 0.4889 -0.1157 0.2809
H 2.9155 0.6284 -1.1845
H 1.5981 -0.7229 2.0081
H -1.8698 -0.8929 -1.1884
H 3.1478 0.5600 1.0201
H 0.6507 2.6298 -0.8494
H 0.6734 -0.1090 -0.8004
H -3.2758 1.1742 -1.5288
C -0.0077 -2.4577 0.1955
C -2.6279 1.4548 -0.6847
H -0.5885 3.2040 0.2406
H -0.4452 1.2683 1.6196
C 0.2657 1.3051 0.7952
H 2.1176 -2.5364 -0.3169
H 4.1970 -0.3711 -0.9955
H -0.8119 -1.0839 1.6486
H 1.2045 1.6937 1.2067
H -1.4273 2.5951 -2.0004
H -0.1343 -2.6307 -0.8760
N -2.5760 0.4116 0.3339
C -0.2149 2.3082 -0.2624
N 3.2080 -0.2718 -0.8199
N 3.0159 -0.3504 0.5945
H -2.6532 -1.6768 0.1676
C 1.4886 -2.3137 0.5424
H -0.4846 -3.2894 0.7134
H 1.7932 -2.9700 1.3558
C -1.2645 1.8136 -1.2545
C 1.6832 -0.8393 0.9225
H -3.0673 2.3408 -0.2208
H -3.5106 0.2507 0.6769
C -1.9815 -0.8562 -0.0974
H -0.8689 0.9603 -1.8084

Harmonic vibrations (cm^-1): 53, 75, 114, 140, 169, 209, 242, 254, 292, 295, 326, 349, 367, 426, 455, 483, 509, 556, 604, 632, 714, 772, 788, 798, 813, 855, 887, 904, 936, 939, 979, 987, 1008, 1020, 1025, 1054, 1074, 1109, 1119, 1128, 1155, 1161, 1180, 1198, 1206, 1222, 1236, 1251, 1274, 1284, 1296, 1305, 1308, 1314, 1320, 1334, 1344, 1348, 1380, 1391, 1395, 1403, 1412, 1421, 1423, 1480, 1482, 1490, 1494, 1500, 1501, 1508, 1510, 1514, 1671, 2938, 2983, 2993, 2995, 3006, 3013, 3023, 3033, 3039, 3048, 3049, 3051, 3070, 3080, 3087, 3093, 3123, 3457, 3479, 3561, 3582
Zero-point energy: 198.5 kcal/mol
Entropy at 298.15 K (vibrations below 60 cm^-1 counted as 60): 458.1 J/(mol K)
Rotational constants (GHz): 1.228, 0.601, 0.461